**Calculated proton affinities (isolated molecules, 298.15 K, machine-learned potential, ±0.5 kcal/mol)**

CCCCC(=O)OC:

ion formed	atom	proton affinity (kcal/mol)
CCCCC(=[OH+])OC	O	199.5

Cc1ccc(O)c(C(C)(Cc2nnsn2)S(C)(=O)=O)c1:

ion formed	atom	proton affinity (kcal/mol)
Cc1ccc(O)c(C(C)(Cc2nsn[nH+]2)S(C)(=O)=O)c1	N	214.0
Cc1ccc(O)c(C(C)(Cc2nnsn2)S(C)(=O)=[OH+])c1	O	209.1
Cc1ccc([OH2+])c(C(C)(Cc2nnsn2)S(C)(=O)=O)c1	O	208.1
Cc1ccc(O)c(C(C)(Cc2nns[nH+]2)S(C)(=O)=O)c1	N	206.6
Cc1ccc(O)c(C(C)(Cc2n[nH+]sn2)S(C)(=O)=O)c1	N	199.8

CCC(=NCC1CO1)OC:

ion formed	atom	proton affinity (kcal/mol)
CCC(=[NH+]CC1CO1)OC	N	231.9